Conformers, calculated (gas phase, atoms numbered as in the SMILES, hydrogens last, ±0.1 kcal/mol)

**C#COB(O)[C@]1(C(F)F)[C@@H](CCC)CCN[C@H]1C#Cc1nnn[nH]1**

conformer	shape	ΔE (kcal/mol)
1	C2-O3-B4-O5 0°; O3-B4-O5-H26 1°; O3-B4-C6-C7 177°; B4-C6-C7-F8 -67°; C6-C10-C11-C12 -160°; B4 on C6 equatorial; C7 on C6 axial; C11 on C10 equatorial; C18 on C17 equatorial	0.00
2	C2-O3-B4-O5 1°; O3-B4-O5-H26 -1°; O3-B4-C6-C7 0°; B4-C6-C7-F8 58°; C6-C10-C11-C12 -162°; B4 on C6 equatorial; C7 on C6 axial; C11 on C10 equatorial; C18 on C17 equatorial	0.33
3	C2-O3-B4-O5 3°; O3-B4-O5-H26 -3°; O3-B4-C6-C7 -65°; B4-C6-C7-F8 169°; C6-C10-C11-C12 -160°; B4 on C6 axial; C7 on C6 equatorial; C11 on C10 axial; C18 on C17 axial	1.00
4	C2-O3-B4-O5 -2°; O3-B4-O5-H26 1°; O3-B4-C6-C7 -168°; B4-C6-C7-F8 179°; C6-C10-C11-C12 91°; B4 on C6 equatorial; C7 on C6 axial; C11 on C10 equatorial; C18 on C17 equatorial	3.08
5	C2-O3-B4-O5 172°; O3-B4-O5-H26 -2°; O3-B4-C6-C7 -21°; B4-C6-C7-F8 -55°; C6-C10-C11-C12 -163°; B4 on C6 equatorial; C7 on C6 axial; C11 on C10 equatorial; C18 on C17 equatorial	3.65

**NCC/C(O)=C/c1ccc(N)cc1**

conformer	shape	ΔE (kcal/mol)
1	H14-N1-C2-C3 -74°; N1-C2-C3-C4 -68°; C2-C3-C4-O5 51°; C3-C4-O5-H20 -13°; C4-C6-C7-C8 2°; hydrogen bond O5-H···N1 1.85 Å	0.00
2	H14-N1-C2-C3 59°; N1-C2-C3-C4 -65°; C2-C3-C4-O5 -68°; C3-C4-O5-H20 173°; C4-C6-C7-C8 -45°	3.01
3	H14-N1-C2-C3 -59°; N1-C2-C3-C4 -63°; C2-C3-C4-O5 -65°; C3-C4-O5-H20 173°; C4-C6-C7-C8 -45°	3.13

**NCC/C(O)=C\c1ccc(N)cc1**

conformer	shape	ΔE (kcal/mol)
1	H14-N1-C2-C3 73°; N1-C2-C3-C4 68°; C2-C3-C4-O5 -48°; C3-C4-O5-H20 12°; C4-C6-C7-C8 44°; hydrogen bond O5-H···N1 1.85 Å	0.00
2	H14-N1-C2-C3 76°; N1-C2-C3-C4 67°; C2-C3-C4-O5 -58°; C3-C4-O5-H20 22°; C4-C6-C7-C8 -50°; hydrogen bond O5-H···N1 1.89 Å	0.57
3	H14-N1-C2-C3 74°; N1-C2-C3-C4 68°; C2-C3-C4-O5 -52°; C3-C4-O5-H20 16°; C4-C6-C7-C8 92°; hydrogen bond O5-H···N1 1.87 Å	1.38
4	H14-N1-C2-C3 -59°; N1-C2-C3-C4 63°; C2-C3-C4-O5 68°; C3-C4-O5-H20 -178°; C4-C6-C7-C8 -53°	3.24
5	H14-N1-C2-C3 67°; N1-C2-C3-C4 -179°; C2-C3-C4-O5 -54°; C3-C4-O5-H20 -179°; C4-C6-C7-C8 46°	4.12

**FC(F)(F)Oc1ccc(C2CCC2)cc1**

conformer	shape	ΔE (kcal/mol)
1	F1-C2-O5-C6 64°; C2-O5-C6-C7 173°; C8-C9-C10-C11 52°	0.00
2	F1-C2-O5-C6 -62°; C2-O5-C6-C7 -177°; C8-C9-C10-C11 -126°	0.04
3	F1-C2-O5-C6 61°; C2-O5-C6-C7 0°; C8-C9-C10-C11 165°	1.59
4	F1-C2-O5-C6 -180°; C2-O5-C6-C7 179°; C8-C9-C10-C11 -159°	1.89

**O/N=C(/Cl)Cc1ccncc1**

conformer	shape	ΔE (kcal/mol)
1	H12-O1-N2-C3 177°; N2-C3-C5-C6 102°; C3-C5-C6-C7 108°	0.00
2	H12-O1-N2-C3 -178°; N2-C3-C5-C6 -100°; C3-C5-C6-C7 78°	0.02

**O/N=C(\Cl)Cc1ccncc1**

conformer	shape	ΔE (kcal/mol)
1	H12-O1-N2-C3 179°; N2-C3-C5-C6 -114°; C3-C5-C6-C7 -118°	0.00
2	H12-O1-N2-C3 0°; N2-C3-C5-C6 -111°; C3-C5-C6-C7 -117°	1.38